## Computed electron affinities of radicals (gas phase, 298.15 K, from a machine-learned potential, ±0.6 kcal/mol)

radical: anion, electron affinity (kcal/mol)
CC(C)(C)C[N]c1cccc(C(C)(C)C)c1: CC(C)(C)C[N-]c1cccc(C(C)(C)C)c1, 40.1